## Conformers (computed, isolated molecules, atoms numbered as in the SMILES, hydrogens last, ±0.1 kcal/mol)

### NC[C@H]1CN=NN1

| conformer | shape | energy above the lowest (kcal/mol) |
| --- | --- | --- |
| 1 | H8-N1-C2-C3 167°; N1-C2-C3-C4 -168° | 0.00 |
| 2 | H8-N1-C2-C3 -179°; N1-C2-C3-C4 -53° | 1.50 |
| 3 | H8-N1-C2-C3 -167°; N1-C2-C3-C4 -170° | 1.54 |
| 4 | H8-N1-C2-C3 -170°; N1-C2-C3-C4 69° | 1.59 |
| 5 | H8-N1-C2-C3 61°; N1-C2-C3-C4 -54° | 1.89 |

### CO[C@]1(/N=C/c2cocn2)C[C@H](CCO)[C@H]1B(O)O

| conformer | shape | energy above the lowest (kcal/mol) |
| --- | --- | --- |
| 1 | C1-O2-C3-N4 75°; O2-C3-N4-C5 17°; N4-C5-C6-C7 -4°; C11-C12-C13-C14 -165°; C12-C13-C14-O15 -53°; hydrogen bond O18-H···O15 1.87 Å | 0.00 |
| 2 | C1-O2-C3-N4 -75°; O2-C3-N4-C5 -19°; N4-C5-C6-C7 180°; C11-C12-C13-C14 -167°; C12-C13-C14-O15 74°; hydrogen bond O18-H···O15 1.91 Å; hydrogen bond O19-H···N4 1.94 Å | 0.92 |
| 3 | C1-O2-C3-N4 -62°; O2-C3-N4-C5 -125°; N4-C5-C6-C7 3°; C11-C12-C13-C14 -174°; C12-C13-C14-O15 73°; hydrogen bond O18-H···O15 1.81 Å; hydrogen bond O19-H···N4 1.92 Å | 1.39 |
| 4 | C1-O2-C3-N4 -77°; O2-C3-N4-C5 -14°; N4-C5-C6-C7 176°; C11-C12-C13-C14 76°; C12-C13-C14-O15 -64° | 8.91 |
| 5 | C1-O2-C3-N4 -77°; O2-C3-N4-C5 -13°; N4-C5-C6-C7 178°; C11-C12-C13-C14 76°; C12-C13-C14-O15 -60° | 9.08 |